Reaction thermochemistry (computed, isolated molecules, 298.15 K, ±1.8 to 5 kJ/mol)

reaction,type,heat of reaction (kJ/mol),ΔG (kJ/mol),log10 K
c1ccc2nc(Oc3ccc4cnccc4c3)ncc2c1 + nitric acid (O[N+](=O)[O-]) -> O=[N+]([O-])c1cccc2nc(Oc3ccc4cnccc4c3)ncc12 + water (O),nitration of the aromatic ring with nitric acid,-105.8,-98.7,17.3
c1ccc2nc(Oc3ccc4cnccc4c3)ncc2c1 + chlorine (ClCl) -> Clc1nc(Oc2ccc3cnccc3c2)nc2ccccc12 + hydrogen chloride (Cl),chlorination of the aromatic ring,-129.5,-126.4,22.1
O=C(O)C1CCN(C2CC2)CC1 + hydrogen ([H][H]) -> CC(C)N1CCC(C(=O)O)CC1,opening of the three-membered ring with hydrogen,-146.3,-113.4,19.9
O=C(O)C1CCN(C2CC2)CC1 + hydrogen ([H][H]) -> CCCN1CCC(C(=O)O)CC1,opening of the three-membered ring with hydrogen,-130.0,-98.0,17.2
COC(=O)c1cnc(-c2ccccc2)nc1 + nitric acid (O[N+](=O)[O-]) -> COC(=O)c1cnc(-c2cccc([N+](=O)[O-])c2)nc1 + water (O),nitration of the aromatic ring with nitric acid,-126.4,-119.8,21.0
COC(=O)c1cnc(-c2ccccc2)nc1 + water (O) -> methanol (CO) + O=C(O)c1cnc(-c2ccccc2)nc1,hydrolysis of the C(=O)-O bond,21.9,16.9,-3.0
Nc1ccc(CC(=S)OCCCl)cc1 + nitric acid (O[N+](=O)[O-]) -> Nc1ccc(CC(=S)OCCCl)c([N+](=O)[O-])c1 + water (O),nitration of the aromatic ring with nitric acid,-121.7,-114.8,20.1
Nc1ccc(CC(=S)OCCCl)cc1 + chlorine (ClCl) -> Nc1ccc(CC(=S)OCCCl)cc1Cl + hydrogen chloride (Cl),chlorination of the aromatic ring,-127.7,-123.7,21.7
CC(C)(C)c1cc(C(F)(F)F)[nH]n1 + nitric acid (O[N+](=O)[O-]) -> CC(C)(C)c1n[nH]c(C(F)(F)F)c1[N+](=O)[O-] + water (O),nitration of the aromatic ring with nitric acid,-90.0,-80.0,14.0
CC(C)(C)c1cc(C(F)(F)F)[nH]n1 + chlorine (ClCl) -> CC(C)(C)c1n[nH]c(C(F)(F)F)c1Cl + hydrogen chloride (Cl),chlorination of the aromatic ring,-103.1,-100.3,17.6
SCC=Cc1cccc(C2CC2)c1 + hydrogen bromide (Br) -> SCC(Br)Cc1cccc(C2CC2)c1,addition of hydrogen bromide to the C=C bond,-64.1,-15.6,2.7
SCC=Cc1cccc(C2CC2)c1 + hydrogen bromide (Br) -> SCCC(Br)c1cccc(C2CC2)c1,addition of hydrogen bromide to the C=C bond,-58.7,-13.0,2.3
CC(=O)Oc1ccc2ccc(C#N)nc2c1 + methane (C) -> hydrogen cyanide (C#N) + CC(=O)Oc1ccc2ccc(C)nc2c1,exchange of groups with methane,17.1,12.5,-2.2
CC(=O)Oc1ccc2ccc(C#N)nc2c1 + nitric acid (O[N+](=O)[O-]) -> CC(=O)Oc1ccc2c([N+](=O)[O-])cc(C#N)nc2c1 + water (O),nitration of the aromatic ring with nitric acid,-95.3,-89.4,15.7
CC(C)(Cl)CC(N)=O + methane (C) -> CCC(C)(C)Cl + formamide (NC=O),exchange of groups with methane,34.9,24.2,-4.2
CC(C)(Cl)CC(N)=O + chlorine (ClCl) -> CC(C)(Cl)C(Cl)C(N)=O + hydrogen chloride (Cl),chlorination of a saturated carbon,-110.6,-108.0,18.9
CC(=O)OCC(=O)OCS(C)(=O)=O + chlorine (ClCl) -> CC(=O)OCC(=O)OCS(=O)(=O)CCl + hydrogen chloride (Cl),chlorination of a saturated carbon,-87.7,-86.8,15.2
CC(=O)OCC(=O)OCS(C)(=O)=O + water (O) -> CC(=O)OCC(=O)O + CS(=O)(=O)CO,hydrolysis of the C(=O)-O bond,6.9,-5.1,0.9
C=CN(C)CBr + water (O) -> CC(O)N(C)CBr,addition of water to the C=C bond,-57.6,-10.7,1.9
C=CN(C)CBr + hydrogen ([H][H]) -> CCN(C)CBr,hydrogenation of the C=C bond,-112.9,-76.9,13.5
c1ccc(OC2CSCS2)cc1 + nitric acid (O[N+](=O)[O-]) -> O=[N+]([O-])c1ccccc1OC1CSCS1 + water (O),nitration of the aromatic ring with nitric acid,-107.7,-100.9,17.7
c1ccc(OC2CSCS2)cc1 + chlorine (ClCl) -> Clc1ccc(OC2CSCS2)cc1 + hydrogen chloride (Cl),chlorination of the aromatic ring,-121.1,-118.7,20.8
COC(=O)C(C)(C)C[N+](=O)[O-] + 3 hydrogen ([H][H]) -> COC(=O)C(C)(C)CN + 2 water (O),reduction of the nitro group with hydrogen,-435.9,-422.9,74.1
COC(=O)C(C)(C)C[N+](=O)[O-] + chlorine (ClCl) -> COC(=O)C(C)(C)C(Cl)[N+](=O)[O-] + hydrogen chloride (Cl),chlorination of a saturated carbon,-98.7,-96.5,16.9